Enthalpies of isomers (calculated, gas phase, 298.15 K):

C6H9NO4 (±0.2 kcal/mol)

isomer: enthalpy above the lowest of these (kcal/mol)
NC(=O)/C=C\C(=O)OCCO: 1.4
NC(=O)/C=C/C(=O)OCCO: 0.0

C9H16FOP (±0.2 kcal/mol)

C=C[C@@H](OC/C=C\CF)P(C)C: 1.8
C=C[C@@H](OC/C=C/CF)P(C)C: 0.0

C9H10N2O3S (±0.7 kcal/mol)

CS(=O)(=O)c1ccc2nc(CO)[nH]c2c1: 0.0
COc1nc2ccc(S(C)(=O)=O)cc2[nH]1: 2.6

C13H11F3N4O2 (±0.9 kcal/mol)

Cc1ccc(NC(=O)Nc2cncc(OC(F)(F)F)c2)nc1: 0.0
C/C(=C/n1ccnc1)c1cc(N)nc(C=O)c1OC(F)(F)F: 38.5

C7H11BO4 (±0.2 kcal/mol)

C=C(C)/C=C\C(=O)OCB(O)O: 6.9
C=C(C)/C=C/C(=O)OCB(O)O: 0.0

C11H15N (±0.2 kcal/mol)

C#CC[C@@H](C=C)N/C=C\C1CC1: 0.0
C#CC[C@@H](C=C)N/C=C/C1CC1: 1.4

C6H14NO2PS (±0.2 kcal/mol)

C/N=C(\CS(C)(=O)=O)P(C)C: 2.3
C/N=C(/CS(C)(=O)=O)P(C)C: 0.0

C4H2N2O (±0.3 kcal/mol)

C#Cc1conn1: 60.2
N#Cc1ncco1: 0.0